Conformers (computed, gas phase, atoms numbered as in the SMILES, hydrogens last, ±0.4 kJ/mol)

NC/C=C/C=C/C=C\c1ccc(N)cc1:

conformer: shape | ΔE (kJ/mol)
1: H16-N1-C2-C3 64°; N1-C2-C3-C4 115°; C3-C4-C5-C6 179°; C5-C6-C7-C8 -177°; C7-C8-C9-C10 38° | 0.0
2: H16-N1-C2-C3 66°; N1-C2-C3-C4 118°; C3-C4-C5-C6 -179°; C5-C6-C7-C8 177°; C7-C8-C9-C10 144° | 0.1
3: H16-N1-C2-C3 -68°; N1-C2-C3-C4 -7°; C3-C4-C5-C6 179°; C5-C6-C7-C8 175°; C7-C8-C9-C10 -36° | 1.3
4: H16-N1-C2-C3 -176°; N1-C2-C3-C4 8°; C3-C4-C5-C6 -179°; C5-C6-C7-C8 176°; C7-C8-C9-C10 145° | 1.7
5: H16-N1-C2-C3 60°; N1-C2-C3-C4 124°; C3-C4-C5-C6 -179°; C5-C6-C7-C8 176°; C7-C8-C9-C10 144° | 6.6

CN[C@@]1(NC(=O)Nc2nnsn2)CCCNC1:

1: C1-N2-C3-N4 78°; N2-C3-N4-C5 177°; C3-N4-C5-O6 7°; N4-C5-N7-C8 1°; C5-N7-C8-N9 -180°; N2 on C3 axial; N4 on C3 equatorial; hydrogen bond N4-H···N12 2.02 Å | 0.0
2: C1-N2-C3-N4 68°; N2-C3-N4-C5 63°; C3-N4-C5-O6 155°; N4-C5-N7-C8 -178°; C5-N7-C8-N9 173°; N2 on C3 axial; N4 on C3 equatorial; hydrogen bond N7-H···N2 1.93 Å | 9.2
3: C1-N2-C3-N4 -62°; N2-C3-N4-C5 -55°; C3-N4-C5-O6 5°; N4-C5-N7-C8 179°; C5-N7-C8-N9 163°; N2 on C3 axial; N4 on C3 equatorial; hydrogen bond N2-H···O6 2.23 Å | 11.6
4: C1-N2-C3-N4 -75°; N2-C3-N4-C5 -171°; C3-N4-C5-O6 -5°; N4-C5-N7-C8 -4°; C5-N7-C8-N9 -179°; hydrogen bond N4-H···N12 2.02 Å; hydrogen bond N16-H···O6 2.23 Å | 14.9

c1ccc2c(c1)C[C@@H]1CCS[C@H]21:

conformer: shape; ΔE (kJ/mol)
1: differs in other angles; 0.0
2: differs in other angles; 1.2

CP(C)c1cncc2n[nH]nc12:

1: C1-P2-C4-C5 129°; 0.0
2: C1-P2-C4-C5 19°; 1.6

C[C@@H]1C[C@@H](N(C)C)[C@@H](C)[C@@]1(Cl)C(C)(C)C:

conformer: shape | ΔE (kJ/mol)
1: C3-C4-N5-C6 -176°; C8-C10-C12-C13 82° | 0.0
2: C3-C4-N5-C6 32°; C8-C10-C12-C13 80° | 14.4
3: C3-C4-N5-C6 55°; C8-C10-C12-C13 -159° | 19.1
4: C3-C4-N5-C6 -157°; C8-C10-C12-C13 -67° | 22.9

C[C@@H]1C[C@@H](N(C)C)[C@@H](C)[C@]1(Cl)C(C)(C)C:

1: C3-C4-N5-C6 50°; C8-C10-C12-C13 -164° | 0.0
2: C3-C4-N5-C6 -47°; C8-C10-C12-C13 58° | 1.6
3: C3-C4-N5-C6 50°; C8-C10-C12-C13 54° | 4.7
4: C3-C4-N5-C6 -57°; C8-C10-C12-C13 175° | 6.3
5: C3-C4-N5-C6 -166°; C8-C10-C12-C13 58° | 15.1